Conformers of O=C(O)CCC(=O)/C=C(\O)CC(=O)O (calculated, gas phase, atoms numbered as in the SMILES, hydrogens last, ±0.4 kJ/mol)

conformer,shape,ΔE (kJ/mol)
1,O1-C2-O3-H15 -1°; O1-C2-C4-C5 12°; C2-C4-C5-C6 67°; C4-C5-C6-O7 14°; C5-C6-C8-C9 -178°; hydrogen bond O10-H···O7 1.67 Å,0.00
2,O1-C2-O3-H15 12°; O1-C2-C4-C5 -74°; C2-C4-C5-C6 -54°; C4-C5-C6-O7 -86°; C5-C6-C8-C9 -160°; hydrogen bond O3-H···O13 1.98 Å; hydrogen bond O10-H···O7 1.67 Å,0.01
3,O1-C2-O3-H15 0°; O1-C2-C4-C5 -5°; C2-C4-C5-C6 -66°; C4-C5-C6-O7 -22°; C5-C6-C8-C9 180°; hydrogen bond O10-H···O7 1.61 Å,3.54
4,O1-C2-O3-H15 -1°; O1-C2-C4-C5 -10°; C2-C4-C5-C6 175°; C4-C5-C6-O7 -7°; C5-C6-C8-C9 180°; hydrogen bond O10-H···O7 1.64 Å,5.13
5,O1-C2-O3-H15 -2°; O1-C2-C4-C5 155°; C2-C4-C5-C6 -61°; C4-C5-C6-O7 -3°; C5-C6-C8-C9 -179°; hydrogen bond O10-H···O7 1.67 Å,7.16